## Calculated bond dissociation enthalpies (isolated molecules, 298.15 K, ±2 kJ/mol)

### C#CCC(Br)CCS(C)(=O)=O

bond: radicals formed | bond dissociation enthalpy (kJ/mol)
C-Br: C#CC[CH]CCS(C)(=O)=O + bromine atom, [Br] | 296.5
C-S: C#CCC(Br)CC[S](=O)=O + methyl radical, [CH3] | 301.9
C-S: C#CCC(Br)C[CH2] + C[S](=O)=O | 302.3
C-C: C#C[CH2] + CS(=O)(=O)CC[CH]Br | 328.1
C-H: C#C[CH]C(Br)CCS(C)(=O)=O + hydrogen atom, [H] | 368.6
C-C: C#CC[CH]Br + [CH2]CS(C)(=O)=O | 375.0
C-C: C#CCC([CH2])Br + [CH2]S(C)(=O)=O | 382.0
C-H: C#CCC(Br)[CH]CS(C)(=O)=O + hydrogen atom, [H] | 402.1
C-H: C#CC[C](Br)CCS(C)(=O)=O + hydrogen atom, [H] | 412.3
C-H: C#CCC(Br)C[CH]S(C)(=O)=O + hydrogen atom, [H] | 421.9
C-H: C#CCC(Br)CCS([CH2])(=O)=O + hydrogen atom, [H] | 438.4
C-C: [C]#C + [CH2]C(Br)CCS(C)(=O)=O | 512.2
C-H: [C]#CCC(Br)CCS(C)(=O)=O + hydrogen atom, [H] | 559.0

### O=[N+]([O-])N1CCOC(Cc2ccccc2)C1

N-N: O=[N+][O-] + c1ccc(CC2C[N]CCO2)cc1 | 200.9
C-C: O=[N+]([O-])N1C[CH]OCC1 + benzyl radical, [CH2]c1ccccc1 | 326.5
C-H: O=[N+]([O-])N1CCOC([CH]c2ccccc2)C1 + hydrogen atom, [H] | 375.8
C-H: O=[N+]([O-])N1[CH]COC(Cc2ccccc2)C1 + hydrogen atom, [H] | 395.0
C-H: O=[N+]([O-])N1[CH]C(Cc2ccccc2)OCC1 + hydrogen atom, [H] | 397.2
C-H: O=[N+]([O-])N1CCO[C](Cc2ccccc2)C1 + hydrogen atom, [H] | 403.5
C-H: O=[N+]([O-])N1C[CH]OC(Cc2ccccc2)C1 + hydrogen atom, [H] | 408.0
C-C: [CH2]C1CN([N+](=O)[O-])CCO1 + phenyl radical, [c]1ccccc1 | 436.7
C-H: O=[N+]([O-])N1CCOC(Cc2[c]cccc2)C1 + hydrogen atom, [H] | 470.8
C-H: O=[N+]([O-])N1CCOC(Cc2c[c]ccc2)C1 + hydrogen atom, [H] | 471.4
C-H: O=[N+]([O-])N1CCOC(Cc2cc[c]cc2)C1 + hydrogen atom, [H] | 473.0

### COC(Br)c1ccccc1

C-Br: CO[CH]c1ccccc1 + bromine atom, [Br] | 242.8
C-O: methoxy radical, C[O] + Br[CH]c1ccccc1 | 322.8
C-O: methyl radical, [CH3] + [O]C(Br)c1ccccc1 | 361.1
C-H: CO[C](Br)c1ccccc1 + hydrogen atom, [H] | 370.7
C-H: [CH2]OC(Br)c1ccccc1 + hydrogen atom, [H] | 412.3
C-C: CO[CH]Br + phenyl radical, [c]1ccccc1 | 422.6
C-H: COC(Br)c1c[c]ccc1 + hydrogen atom, [H] | 472.0
C-H: COC(Br)c1cc[c]cc1 + hydrogen atom, [H] | 472.6
C-H: COC(Br)c1[c]cccc1 + hydrogen atom, [H] | 477.6

### COC=Cc1cccc(C(=O)OC)c1

C-O: methyl radical, [CH3] + COC(=O)c1cccc(C=C[O])c1 | 232.9
C-O: COC=Cc1cccc(C([O])=O)c1 + methyl radical, [CH3] | 365.3
C-H: [CH2]OC=Cc1cccc(C(=O)OC)c1 + hydrogen atom, [H] | 411.3
C-H: [CH2]OC(=O)c1cccc(C=COC)c1 + hydrogen atom, [H] | 414.5
C-O: methoxy radical, C[O] + [CH]=Cc1cccc(C(=O)OC)c1 | 419.8
C-O: COC=Cc1cccc([C]=O)c1 + methoxy radical, C[O] | 420.3
C-H: COC=[C]c1cccc(C(=O)OC)c1 + hydrogen atom, [H] | 440.2
C-C: COC=Cc1c[c]ccc1 + CO[C]=O | 450.8
C-H: CO[C]=Cc1cccc(C(=O)OC)c1 + hydrogen atom, [H] | 457.4
C-H: COC=Cc1[c]ccc(C(=O)OC)c1 + hydrogen atom, [H] | 467.4
C-H: COC=Cc1[c]c(C(=O)OC)ccc1 + hydrogen atom, [H] | 471.1
C-H: COC=Cc1c[c]cc(C(=O)OC)c1 + hydrogen atom, [H] | 471.8
C-H: COC=Cc1cc[c]c(C(=O)OC)c1 + hydrogen atom, [H] | 477.4
C-C: [CH]=COC + COC(=O)c1c[c]ccc1 | 490.9

### CC(c1ccccc1)C12CCCCC1OCNC2

C-C: C[CH]c1ccccc1 + C1CCC2OCNC[C]2C1 | 286.8
C-C: methyl radical, [CH3] + [CH](c1ccccc1)C12CCCCC1OCNC2 | 300.9
C-H: CC(c1ccccc1)C12CCCC[C]1OCNC2 + hydrogen atom, [H] | 383.2
C-H: C[C](c1ccccc1)C12CCCCC1OCNC2 + hydrogen atom, [H] | 387.7
C-H: CC(c1ccccc1)C12[CH]NCOC1CCCC2 + hydrogen atom, [H] | 394.1
C-H: CC(c1ccccc1)C12CCCCC1O[CH]NC2 + hydrogen atom, [H] | 395.7
C-H: CC(c1ccccc1)C12[CH]CCCC1OCNC2 + hydrogen atom, [H] | 398.3
N-H: CC(c1ccccc1)C12CCCCC1OC[N]C2 + hydrogen atom, [H] | 400.9
C-H: CC(c1ccccc1)C12CCC[CH]C1OCNC2 + hydrogen atom, [H] | 405.1
C-C: C[CH]C12CCCCC1OCNC2 + phenyl radical, [c]1ccccc1 | 407.9
C-H: CC(c1ccccc1)C12C[CH]CCC1OCNC2 + hydrogen atom, [H] | 412.3
C-H: CC(c1ccccc1)C12CC[CH]CC1OCNC2 + hydrogen atom, [H] | 412.4
C-H: [CH2]C(c1ccccc1)C12CCCCC1OCNC2 + hydrogen atom, [H] | 415.8
C-H: CC(c1[c]cccc1)C12CCCCC1OCNC2 + hydrogen atom, [H] | 466.0
C-H: CC(c1c[c]ccc1)C12CCCCC1OCNC2 + hydrogen atom, [H] | 469.8
C-H: CC(c1cc[c]cc1)C12CCCCC1OCNC2 + hydrogen atom, [H] | 472.3

### CC(C)(C)CC(=O)CP(=O)(O)O

C-C: tert-butyl radical, C[C](C)C + [CH2]C(=O)CP(=O)(O)O | 340.3
C-C: methyl radical, [CH3] + C[C](C)CC(=O)CP(=O)(O)O | 355.6
C-C: CC(C)(C)C[C]=O + [CH2]P(=O)(O)O | 357.5
C-C: [CH2]C(C)(C)C + O=[C]CP(=O)(O)O | 367.8
C-P: [CH2]C(=O)CC(C)(C)C + O=[P](O)O | 371.4
C-H: CC(C)(C)[CH]C(=O)CP(=O)(O)O + hydrogen atom, [H] | 386.5
C-H: CC(C)(C)CC(=O)[CH]P(=O)(O)O + hydrogen atom, [H] | 400.3
C-H: [CH2]C(C)(C)CC(=O)CP(=O)(O)O + hydrogen atom, [H] | 429.9
O-H: CC(C)(C)CC(=O)CP([O])(=O)O + hydrogen atom, [H] | 483.5
O-P: CC(C)(C)CC(=O)C[P](=O)O + hydroxyl radical, [OH] | 515.0

### COC(C)(O)c1ccc(N)cc1

C-O: methoxy radical, C[O] + C[C](O)c1ccc(N)cc1 | 334.3
C-C: CO[C](O)c1ccc(N)cc1 + methyl radical, [CH3] | 339.5
C-O: methyl radical, [CH3] + CC([O])(O)c1ccc(N)cc1 | 349.7
N-H: COC(C)(O)c1ccc([NH])cc1 + hydrogen atom, [H] | 379.2
C-O: CO[C](C)c1ccc(N)cc1 + hydroxyl radical, [OH] | 381.3
C-H: [CH2]OC(C)(O)c1ccc(N)cc1 + hydrogen atom, [H] | 406.7
C-C: CO[C](C)O + Nc1cc[c]cc1 | 424.1
C-H: [CH2]C(O)(OC)c1ccc(N)cc1 + hydrogen atom, [H] | 431.3
C-N: COC(C)(O)c1cc[c]cc1 + amino radical, [NH2] | 436.3
O-H: COC(C)([O])c1ccc(N)cc1 + hydrogen atom, [H] | 446.4
C-H: COC(C)(O)c1[c]cc(N)cc1 + hydrogen atom, [H] | 471.6
C-H: COC(C)(O)c1c[c]c(N)cc1 + hydrogen atom, [H] | 473.5

### CC(=O)C1CCC(C(N)=O)C1

C-C: acetyl radical, C[C]=O + NC(=O)C1C[CH]CC1 | 347.5
C-C: methyl radical, [CH3] + NC(=O)C1CCC([C]=O)C1 | 359.2
C-C: CC(=O)C1C[CH]CC1 + N[C]=O | 362.2
C-H: CC(=O)[C]1CCC(C(N)=O)C1 + hydrogen atom, [H] | 371.2
C-H: CC(=O)C1CC[C](C(N)=O)C1 + hydrogen atom, [H] | 383.5
C-H: [CH2]C(=O)C1CCC(C(N)=O)C1 + hydrogen atom, [H] | 402.9
C-H: CC(=O)C1[CH]C(C(N)=O)CC1 + hydrogen atom, [H] | 403.8
C-H: CC(=O)C1[CH]CC(C(N)=O)C1 + hydrogen atom, [H] | 407.4
C-H: CC(=O)C1C[CH]C(C(N)=O)C1 + hydrogen atom, [H] | 411.4
C-N: CC(=O)C1CCC([C]=O)C1 + amino radical, [NH2] | 418.9
N-H: CC(=O)C1CCC(C([NH])=O)C1 + hydrogen atom, [H] | 469.8